## Reaction enthalpies from bond strengths, computed (isolated molecules, 298.15 K, bond dissociation enthalpies in kJ/mol, ±2 kJ/mol)

O=CN1CCOCC1 + hydrogen peroxide (OO) -> formic acid (O=CO) + ON1CCOCC1
Broken: C-N in O=CN1CCOCC1 391.8, O-O in hydrogen peroxide (OO) 209.5
Formed: C-O in formic acid (O=CO) 456.8, N-O in ON1CCOCC1 263.2
ΔH = 601.3 - 720.0 = -118.7 kJ/mol

O=C(CC1CC1)NCS + methane (C) -> CNC(=O)CC1CC1 + methanethiol (CS)
Broken: N-C in O=C(CC1CC1)NCS 382.1, C-H in methane (C) 438.0
Formed: N-C in CNC(=O)CC1CC1 398.2, C-H in methanethiol (CS) 396.7
ΔH = 820.1 - 794.9 = 25.2 kJ/mol